## Calculated electron affinities of radicals (gas phase, 298.15 K, from a machine-learned potential, ±1.8 kJ/mol)

radical: anion, electron affinity (kJ/mol)
O=C[CH]C1CO1: O=C[CH-]C1CO1, 204.1